Reaction energies (computed, gas phase, 298.15 K, machine-learned potential, ±0.6 kcal/mol)

reaction: type, heat of reaction (kcal/mol), Gibbs energy of reaction (kcal/mol)
FC(F)c1ccco1 + ClCl → FC(F)c1occc1Cl + Cl: chlorination of the aromatic ring, -25.6, -25.1
FC(F)c1ccco1 + C → Cc1ccco1 + FCF: exchange of groups with methane, 2.0, 0.4
FC(F)c1ccco1 + O[N+](=O)[O-] → O=[N+]([O-])c1ccoc1C(F)F + O: nitration of the aromatic ring with nitric acid, -25.0, -23.5
FC(F)c1ccco1 + ClCl → FC(F)(Cl)c1ccco1 + Cl: chlorination of a saturated carbon, -28.9, -27.9